## Bonds broken and formed, computed (isolated molecules, 298.15 K, bond dissociation enthalpies in kJ/mol, from a machine-learned potential, ±2 kJ/mol)

COC(=O)CCCSC + C -> COC(=O)CCC(C)SC + [H][H]: ΔH 48.0 kJ/mol
  broken: C-H in COC(=O)CCCSC 390.2, C-H in C 438.0
  formed: C-C in COC(=O)CCC(C)SC 344.8, H-H in [H][H] 435.4

COCCCCCCO + CCl -> COCCCCC(C)CO + Cl: ΔH -34.0 kJ/mol
  broken: C-H in COCCCCCCO 409.6, C-Cl in CCl 349.7
  formed: C-C in COCCCCC(C)CO 362.2, H-Cl in Cl 431.1